## Calculated geometry (gas phase, Å, at the energy minimum)

### CC(C)c1cccc(C(=O)NCC(F)(F)F)c1, C12H14F3NO

31
C12H14F3NO
C -1.22 2.13 2.98
C -0.48 2.74 1.80
C -1.44 3.47 0.87
C 0.31 1.68 1.06
C 1.71 1.72 1.04
C 2.44 0.73 0.38
C 1.79 -0.30 -0.28
C 0.39 -0.34 -0.27
C -0.39 -1.43 -0.94
O -1.53 -1.70 -0.61
N 0.25 -2.08 -1.96
C -0.38 -3.17 -2.65
C 0.30 -4.48 -2.32
F 1.59 -4.47 -2.70
F -0.29 -5.49 -2.98
F 0.27 -4.76 -1.02
C -0.33 0.64 0.40
H -1.76 2.90 3.54
H -0.54 1.63 3.66
H -1.96 1.39 2.64
H 0.24 3.47 2.18
H -0.91 3.94 0.04
H -2.18 2.79 0.45
H -1.98 4.25 1.41
H 2.22 2.52 1.55
H 3.52 0.77 0.40
H 2.37 -1.08 -0.75
H 1.14 -1.75 -2.27
H -0.34 -3.04 -3.73
H -1.41 -3.23 -2.32
H -1.41 0.56 0.40

Rotational constants (GHz): 1.163, 0.183, 0.170

### CC(C)c1cccc(C(=O)NCN(C)C)c1, C13H20N2O

36
C13H20N2O
C -3.52 -0.42 0.15
C -2.92 -0.49 1.56
C -2.89 0.90 2.20
C -1.55 -1.12 1.54
C -1.30 -2.30 2.25
C -0.04 -2.90 2.22
C 0.99 -2.32 1.49
C 0.76 -1.14 0.80
C 1.91 -0.56 0.03
O 2.85 -1.26 -0.33
N 1.85 0.77 -0.24
C 2.89 1.47 -0.99
N 2.62 1.66 -2.39
C 1.45 2.48 -2.62
C 2.52 0.40 -3.12
C -0.50 -0.55 0.82
H -3.57 -1.41 -0.30
H -2.93 0.22 -0.49
H -4.53 -0.01 0.19
H -3.56 -1.13 2.17
H -2.27 1.58 1.61
H -2.48 0.85 3.20
H -3.89 1.32 2.24
H -2.10 -2.76 2.81
H 0.13 -3.81 2.77
H 1.97 -2.77 1.44
H 1.11 1.30 0.19
H 3.79 0.87 -0.89
H 3.03 2.44 -0.53
H 1.56 3.43 -2.09
H 1.36 2.70 -3.69
H 0.51 2.00 -2.30
H 2.46 0.61 -4.18
H 3.40 -0.21 -2.92
H 1.63 -0.18 -2.83
H -0.70 0.34 0.24

Rotational constants (GHz): 0.774, 0.298, 0.239

### CC(C)c1cccc(C(=O)NCS(C)(=O)=O)c1, C12H17NO3S

34
C12H17NO3S
C 2.54 3.23 -0.73
C 1.47 2.98 0.33
C 0.89 4.30 0.83
C 0.38 2.07 -0.18
C -0.40 2.43 -1.29
C -1.40 1.59 -1.76
C -1.65 0.37 -1.13
C -0.89 0.00 -0.03
C -1.09 -1.28 0.71
O -0.70 -1.45 1.85
N -1.74 -2.27 0.02
C -1.89 -3.57 0.59
S -0.62 -4.71 0.05
C 0.86 -4.11 0.80
O -0.94 -5.99 0.61
O -0.50 -4.55 -1.37
C 0.11 0.86 0.44
H 2.96 2.29 -1.09
H 2.12 3.76 -1.59
H 3.34 3.84 -0.32
H 1.94 2.47 1.18
H 0.14 4.14 1.61
H 0.42 4.85 0.02
H 1.68 4.93 1.25
H -0.22 3.37 -1.79
H -2.00 1.89 -2.61
H -2.46 -0.25 -1.48
H -1.79 -2.20 -0.98
H -1.86 -3.50 1.68
H -2.82 -4.04 0.27
H 1.05 -3.09 0.46
H 1.65 -4.78 0.47
H 0.75 -4.14 1.88
H 0.68 0.55 1.31

Rotational constants (GHz): 1.027, 0.172, 0.165

### CC(C)c1cccc(C(=O)NC[N+](=O)[O-])c1, C11H14N2O3

30
C11H14N2O3
C -2.99 -1.71 0.37
C -2.96 -0.20 0.58
C -3.02 0.15 2.06
C -1.75 0.42 -0.08
C -1.89 1.35 -1.11
C -0.77 1.93 -1.71
C 0.50 1.58 -1.30
C 0.66 0.64 -0.27
C 1.99 0.22 0.23
O 2.16 -0.29 1.32
N 3.06 0.45 -0.61
C 4.31 -0.09 -0.26
N 4.41 -1.59 -0.52
O 3.53 -2.12 -1.16
O 5.41 -2.13 -0.07
C -0.46 0.08 0.33
H -3.89 -2.14 0.82
H -2.13 -2.18 0.85
H -2.97 -1.97 -0.69
H -3.84 0.23 0.09
H -2.16 -0.27 2.59
H -3.01 1.23 2.21
H -3.92 -0.26 2.51
H -2.88 1.63 -1.44
H -0.90 2.66 -2.50
H 1.36 2.06 -1.75
H 2.86 0.54 -1.59
H 5.12 0.34 -0.84
H 4.50 0.02 0.81
H -0.30 -0.63 1.13

Rotational constants (GHz): 1.038, 0.249, 0.226

### CCCNC(=O)c1cccc(C(F)(F)F)c1, C11H12F3NO

28
C11H12F3NO
C -1.06 1.51 3.34
C -2.11 1.85 2.29
C -2.50 0.65 1.44
N -1.39 0.11 0.66
C -0.98 0.73 -0.48
O -1.56 1.70 -0.94
C 0.22 0.14 -1.15
C 0.95 0.97 -2.00
C 2.07 0.49 -2.66
C 2.48 -0.83 -2.47
C 1.74 -1.66 -1.63
C 2.13 -3.10 -1.48
F 3.45 -3.28 -1.60
F 1.77 -3.60 -0.29
F 1.55 -3.87 -2.42
C 0.62 -1.18 -0.97
H -0.14 1.16 2.88
H -0.81 2.39 3.94
H -1.41 0.73 4.02
H -1.75 2.64 1.63
H -3.01 2.22 2.78
H -3.28 0.93 0.74
H -2.87 -0.16 2.07
H -0.77 -0.55 1.10
H 0.61 1.98 -2.14
H 2.64 1.13 -3.31
H 3.35 -1.21 -2.98
H 0.05 -1.86 -0.35

Rotational constants (GHz): 0.924, 0.253, 0.222

### CCCNC(=O)c1cccc(C)c1, C11H15NO

28
C11H15NO
C 2.86 1.24 3.71
C 1.75 0.73 2.80
C 1.35 1.79 1.78
N 0.30 1.34 0.88
C 0.58 0.51 -0.15
O 1.73 0.18 -0.43
C -0.59 0.03 -0.95
C -1.80 0.72 -1.02
C -2.84 0.21 -1.78
C -2.68 -0.99 -2.47
C -1.48 -1.69 -2.42
C -1.29 -2.96 -3.20
C -0.43 -1.16 -1.66
H 3.75 1.50 3.12
H 3.16 0.48 4.43
H 2.56 2.12 4.26
H 2.07 -0.16 2.27
H 0.87 0.46 3.40
H 1.00 2.69 2.28
H 2.21 2.05 1.17
H -0.66 1.41 1.18
H -1.92 1.67 -0.51
H -3.78 0.75 -1.84
H -3.50 -1.38 -3.05
H -2.24 -3.49 -3.30
H -0.92 -2.75 -4.20
H -0.58 -3.62 -2.71
H 0.52 -1.67 -1.60

Rotational constants (GHz): 2.004, 0.345, 0.312